**Reaction thermochemistry, computed (gas phase, 298.15 K, ±2 kJ/mol)**

{"reaction": "NC(CO)CCO + C ⇌ CCCO + NCCO", "type": "exchange of groups with methane", "heat_of_reaction_kj_per_mol": 30, "delta_g_kj_per_mol": 15}
{"reaction": "NC(CO)CCl + C ⇌ CC(N)CCl + CO", "type": "exchange of groups with methane", "heat_of_reaction_kj_per_mol": 29, "delta_g_kj_per_mol": 19}
{"reaction": "NCC(Cl)CO ⇌ NC=CCO + Cl", "type": "loss of hydrogen chloride", "heat_of_reaction_kj_per_mol": 50, "delta_g_kj_per_mol": 4}